Enthalpies of isomers, calculated (isolated molecules, 298.15 K)

C5H9NO5 (±0.2 kcal/mol)

isomer                               enthalpy above the lowest of these (kcal/mol)
CO[C@@](O)(C[N+](=O)[O-])[C@H]1CO1   0.0
CO[C@@](O)(C[N+](=O)[O-])[C@@H]1CO1  0.0

C11H13N2P (±0.6 kcal/mol)

isomer                      enthalpy above the lowest of these (kcal/mol)
CP(C)CC(=N)c1ccc(C#N)cc1    27.8
CP(C)c1cc(-c2ccccc2)n[nH]1  25.3
CP(C)Nc1ccc2ccccc2n1        0.0

C6H8F2O2 (±0.2 kcal/mol)

isomer                       enthalpy above the lowest of these (kcal/mol)
O=C[C@@H](CC(F)F)[C@H]1CO1   0.5
O=C[C@@H](CC(F)F)[C@@H]1CO1  0.0

C7H11BO4 (±0.2 kcal/mol)

isomer                    enthalpy above the lowest of these (kcal/mol)
CC(=O)O/C=C(/B(O)O)C1CC1  0.5
CC(=O)O/C=C(\B(O)O)C1CC1  0.0

C4H8O2Si (±0.3 kcal/mol)

isomer                   enthalpy above the lowest of these (kcal/mol)
O=C/C=C/OC[SiH3]         30.9
O=C/C=C/[C@@H](O)[SiH3]  26.4
O=CCCC(=O)[SiH3]         17.8
C=COC(=O)C[SiH3]         8.5
C=C[SiH2]OCC=O           0.0

C5H10BrNO (±0.18 kcal/mol)

isomer                   enthalpy above the lowest of these (kcal/mol)
NC[C@@H]1C[C@H](Br)CO1   0.8
NC[C@@H]1C[C@@H](Br)CO1  0.0

C8H15N (±0.4 kcal/mol)

isomer               enthalpy above the lowest of these (kcal/mol)
CCCC#CCN(C)C         50.5
CC(C)CC#CCCN         37.0
CC(C)C[C@@H](C)CC#N  0.0

C13H13NO4 (±0.3 kcal/mol)

isomer                                    enthalpy above the lowest of these (kcal/mol)
C=C(CO/C=C/c1ccc([N+](=O)[O-])cc1)C(C)=O  0.2
C=C(CO/C=C\c1ccc([N+](=O)[O-])cc1)C(C)=O  0.0